**Acidities of O=C1OC(S)CC1S, computed (gas phase, 298.15 K, ±1.9 kJ/mol)**

| ion formed | atom | deprotonation enthalpy (kJ/mol) |
| --- | --- | --- |
| O=C1OC([S-])CC1S | S | 1385.5 |
| O=C1OC(S)CC1[S-] | S | 1389.7 |
| O=C1OC(S)C[C-]1S | C | 1467.8 |